Effects of one substituent (calculated, gas phase, 298.15 K, ±2 kJ/mol)

Bond dissociation enthalpy:

substituent     molecule               product                         bond dissociation enthalpy (kJ/mol)
vinyl           C=CCC(C)(C)F           C=C[CH]C(C)(C)F + [H]           370.3
methylthio      CSCC(C)(C)F            CS[CH]C(C)(C)F + [H]            389.9
mercapto        CC(C)(F)CS             CC(C)(F)[CH]S + [H]             394.4
carboxy         CC(C)(F)CC(=O)O        CC(C)(F)[CH]C(=O)O + [H]        401.3
nitro           CC(C)(F)C[N+](=O)[O-]  CC(C)(F)[CH][N+](=O)[O-] + [H]  413.9
benzyl          CC(C)(F)CCc1ccccc1     CC(C)(F)[CH]Cc1ccccc1 + [H]     420.1
hydroxymethyl   CC(C)(F)CCO            CC(C)(F)[CH]CO + [H]            420.3
methylsulfonyl  CC(C)(F)CS(C)(=O)=O    CC(C)(F)[CH]S(C)(=O)=O + [H]    425.8

substituent     molecule         product                   bond dissociation enthalpy (kJ/mol)
H               CCCC(F)F         C[CH]CC(F)F + [H]         414.7
chloro          FC(F)CCCCl       FC(F)C[CH]CCl + [H]       414.8
2-hydroxyethyl  OCCCCCC(F)F      OCCC[CH]CC(F)F + [H]      415.2
difluoromethyl  FC(F)CCCC(F)F    FC(F)C[CH]CC(F)F + [H]    415.7
amino           NCCCC(F)F        NC[CH]CC(F)F + [H]        416.0
chloromethyl    FC(F)CCCCCl      FC(F)C[CH]CCCl + [H]      416.6
2-thienyl       FC(F)CCCc1cccs1  FC(F)C[CH]Cc1cccs1 + [H]  417.4

Proton affinity:

substituent  molecule                 product                      proton affinity (kJ/mol)
nitro        O=[N+]([O-])c1cnc(S)cn1  O=[N+]([O-])c1cnc(S)c[nH+]1  830.1
chloro       Sc1cnc(Cl)cn1            Sc1c[nH+]c(Cl)cn1            856.3
bromo        Sc1cnc(Br)cn1            Sc1c[nH+]c(Br)cn1            861.1
ethynyl      C#Cc1cnc(S)cn1           C#Cc1cnc(S)c[nH+]1           885.5
vinyl        C=Cc1cnc(S)cn1           C=Cc1cnc(S)c[nH+]1           894.7
amino        Nc1cnc(S)cn1             Nc1cnc(S)c[nH+]1             898.9
cyclopropyl  Sc1cnc(C2CC2)cn1         Sc1c[nH+]c(C2CC2)cn1         901.0
tert-butyl   CC(C)(C)c1cnc(S)cn1      CC(C)(C)c1cnc(S)c[nH+]1      913.1